## Binding of pairs of molecules (computed, gas phase, best geometry found, against the relaxed molecules far apart, ±0.1 kcal/mol)

| pair | interaction energy (kcal/mol) | closest contact |
| --- | --- | --- |
| C=C[C@@H](C)CN with Fc1ccccc1 | -2.5 | H···F 2.38 Å |
| COCC#[N+][O-] with C#C | -3.9 | O···H 2.33 Å |
| C=CC[N+](=O)[O-] with Br | -4.0 | O···H 2.08 Å |
| NC/C(F)=N/O with c1ccsc1 | -4.7 | H···C 2.93 Å |
| CCSSC[SiH3] with Fc1ccccc1 | -5.0 | H···C 2.75 Å |
| O=CCCBr with c1ccncc1 | -5.1 | O···H 2.47 Å |
| COC(C)=N with C1CCOC1 | -5.4 | H···O 2.06 Å |
| C=C[SiH2]OCCl with CNC | -5.6 | H···N 2.48 Å |